Molecules relaxed and distorted, calculated positions (Å). Atoms in the order of the SMILES, hydrogens last

C[S@@](=O)[C@H]1C=C1c1ccco1

122.2 kJ/mol higher:
Positions:
C1 1.081 3.060 1.607
S2 0.462 2.038 0.163
O3 1.680 1.785 -0.635
C4 0.216 0.578 1.161
C5 -1.215 0.139 1.557
C6 -0.632 -0.459 0.584
C7 -0.626 -1.321 -0.573
C8 0.296 -1.548 -1.493
C9 -0.220 -2.491 -2.408
C10 -1.347 -2.894 -1.723
O11 -1.615 -2.197 -0.711
H12 0.264 3.315 2.205
H13 1.825 2.614 2.048
H14 1.355 4.045 1.119
H15 1.149 0.328 1.749
H16 -1.958 0.297 2.264
H17 1.186 -0.895 -1.638
H18 0.251 -2.925 -3.269
H19 -2.113 -3.698 -2.103

Relaxed:
Positions:
C1 1.043 3.119 1.564
S2 0.493 2.091 0.199
O3 1.700 1.815 -0.625
C4 0.201 0.611 1.171
C5 -1.179 0.197 1.570
C6 -0.669 -0.427 0.549
C7 -0.630 -1.342 -0.531
C8 0.295 -1.486 -1.522
C9 -0.187 -2.532 -2.360
C10 -1.362 -2.939 -1.814
O11 -1.655 -2.227 -0.699
H12 0.216 3.267 2.257
H13 1.882 2.628 2.053
H14 1.359 4.071 1.144
H15 1.088 0.323 1.736
H16 -1.976 0.341 2.273
H17 1.184 -0.887 -1.627
H18 0.272 -2.927 -3.248
H19 -2.076 -3.693 -2.088

NC/C=N\C[SiH3]

22.6 kJ/mol higher:
Positions:
N1 -1.746 1.966 0.961
C2 -0.823 1.183 0.126
C3 -1.348 -0.228 0.060
N4 -0.724 -1.240 -0.490
C5 0.507 -1.018 -1.149
Si6 1.954 -1.471 0.043
H7 -1.681 1.692 1.913
H8 -1.468 2.957 0.952
H9 -0.867 1.634 -0.911
H10 0.230 1.253 0.410
H11 -2.240 -0.456 0.591
H12 0.623 -1.656 -1.994
H13 0.672 0.062 -1.502
H14 3.252 -1.222 -0.584
H15 1.845 -0.643 1.262
H16 1.798 -2.875 0.399

Relaxed:
Positions:
N1 -1.734 1.982 0.957
C2 -0.841 1.208 0.103
C3 -1.309 -0.225 0.057
N4 -0.725 -1.214 -0.490
C5 0.551 -0.991 -1.147
Si6 1.929 -1.467 0.043
H7 -1.651 1.677 1.918
H8 -1.480 2.960 0.941
H9 -0.884 1.626 -0.906
H10 0.211 1.237 0.413
H11 -2.261 -0.418 0.549
H12 0.611 -1.655 -2.011
H13 0.701 0.032 -1.509
H14 3.243 -1.220 -0.586
H15 1.819 -0.645 1.266
H16 1.819 -2.891 0.403

CC(=O)N[C@@H]1CC(=O)NC1=O

Relaxed:
Positions:
C1 2.751 -1.000 -1.319
C2 1.827 -0.453 -0.264
O3 2.153 -0.329 0.901
N4 0.575 -0.111 -0.686
C5 -0.295 0.598 0.215
C6 -0.836 -0.198 1.401
C7 -2.298 0.192 1.485
O8 -3.088 -0.045 2.359
N9 -2.605 0.879 0.310
C10 -1.540 1.030 -0.545
O11 -1.582 1.422 -1.685
H12 2.246 -1.205 -2.260
H13 3.207 -1.911 -0.942
H14 3.546 -0.275 -1.490
H15 0.398 0.019 -1.670
H16 0.196 1.504 0.583
H17 -0.782 -1.269 1.203
H18 -0.322 -0.002 2.335
H19 -3.545 1.153 0.071

441.3 kJ/mol higher:
Positions:
C1 2.772 -0.938 -1.322
C2 1.781 -0.422 -0.178
O3 2.174 -0.337 0.845
N4 0.565 -0.133 -0.680
C5 -0.284 0.564 0.253
C6 -0.759 -0.256 1.370
C7 -2.323 0.345 1.511
O8 -3.014 -0.010 2.320
N9 -2.477 0.910 0.239
C10 -1.528 1.072 -0.579
O11 -1.595 1.483 -1.629
H12 2.261 -1.075 -2.208
H13 3.273 -1.844 -0.997
H14 3.577 -0.515 -1.559
H15 0.495 0.083 -1.639
H16 0.159 1.445 0.565
H17 -0.859 -1.369 1.196
H18 -0.361 0.088 2.429
H19 -3.663 1.149 0.041

O=C/C=C/C=C\C=C\CO

Relaxed:
Positions:
O1 4.360 -1.145 2.954
C2 3.393 -1.073 2.228
C3 2.471 0.062 2.194
C4 1.419 0.063 1.355
C5 0.467 1.145 1.264
C6 -0.597 1.189 0.431
C7 -0.982 0.176 -0.529
C8 -2.058 0.298 -1.321
C9 -2.468 -0.728 -2.324
O10 -2.528 -0.189 -3.639
H11 3.149 -1.894 1.528
H12 2.672 0.887 2.865
H13 1.285 -0.801 0.713
H14 0.634 1.984 1.927
H15 -1.233 2.066 0.471
H16 -0.379 -0.722 -0.611
H17 -2.671 1.193 -1.265
H18 -1.793 -1.588 -2.278
H19 -3.477 -1.083 -2.116
H20 -1.660 0.161 -3.850

337.1 kJ/mol higher:
Positions:
O1 4.302 -1.245 2.890
C2 3.413 -1.172 2.228
C3 2.369 0.078 2.147
C4 1.342 0.107 1.283
C5 0.334 1.203 1.246
C6 -0.626 1.036 0.529
C7 -1.017 0.164 -0.495
C8 -2.098 0.262 -1.307
C9 -2.381 -0.672 -2.318
O10 -2.606 -0.181 -3.709
H11 3.267 -1.887 1.402
H12 2.700 0.944 2.769
H13 1.254 -0.794 0.610
H14 0.598 1.881 1.853
H15 -1.348 2.049 0.423
H16 -0.417 -0.745 -0.635
H17 -2.616 1.168 -1.276
H18 -1.732 -1.509 -2.177
H19 -3.427 -1.201 -2.051
H20 -1.663 0.209 -3.808

CC#C/C(CSC)=N\O

Relaxed:
Positions:
C1 -1.574 2.507 2.004
C2 -0.855 1.712 1.018
C3 -0.270 1.050 0.194
C4 0.469 0.264 -0.737
C5 1.741 -0.392 -0.297
S6 1.453 -1.741 0.873
C7 0.601 -2.884 -0.225
N8 0.109 0.047 -1.953
O9 -1.097 0.677 -2.256
H10 -1.685 1.951 2.933
H11 -2.564 2.770 1.637
H12 -1.033 3.426 2.220
H13 2.369 0.324 0.229
H14 2.274 -0.765 -1.170
H15 0.359 -3.763 0.367
H16 -0.317 -2.445 -0.606
H17 1.243 -3.173 -1.054
H18 -1.225 0.436 -3.176

484.7 kJ/mol higher:
Positions:
C1 -1.552 2.528 1.968
C2 -0.903 1.606 1.046
C3 -0.130 1.178 0.369
C4 0.619 0.413 -0.736
C5 1.830 -0.543 -0.378
S6 1.387 -1.818 0.998
C7 0.617 -3.077 -0.240
N8 0.177 -0.037 -1.972
O9 -1.232 0.728 -2.180
H10 -1.696 1.959 2.930
H11 -2.504 2.755 1.665
H12 -1.231 3.315 2.292
H13 2.319 0.362 0.013
H14 2.205 -0.919 -1.267
H15 0.180 -3.822 0.472
H16 -0.281 -2.496 -0.603
H17 1.268 -3.138 -1.164
H18 -1.076 0.563 -3.008

C/C(=C\C(F)(F)F)CF

Relaxed:
Positions:
C1 -1.263 0.832 0.068
C2 -0.318 -0.324 -0.044
C3 1.012 -0.257 -0.001
C4 1.773 1.016 0.172
F5 1.522 1.618 1.346
F6 3.088 0.786 0.123
F7 1.497 1.922 -0.782
C8 -0.999 -1.645 -0.227
F9 -0.101 -2.686 -0.325
H10 -1.993 0.643 0.856
H11 -0.758 1.765 0.286
H12 -1.818 0.952 -0.865
H13 1.616 -1.145 -0.093
H14 -1.600 -1.630 -1.139
H15 -1.657 -1.845 0.620

446.4 kJ/mol higher:
Positions:
C1 -1.200 0.765 0.076
C2 -0.228 -0.466 0.030
C3 1.071 -0.271 0.053
C4 1.744 1.010 0.101
F5 1.418 1.665 1.408
F6 2.916 0.769 0.147
F7 1.402 1.967 -0.882
C8 -1.151 -1.758 -0.315
F9 -0.061 -2.636 -0.332
H10 -1.942 0.618 0.816
H11 -0.790 1.805 0.367
H12 -1.756 1.041 -0.804
H13 1.527 -1.246 -0.009
H14 -1.604 -1.586 -1.119
H15 -1.632 -1.777 0.387

C=CN(C#N)C(=O)O

Relaxed:
Positions:
C1 1.494 1.064 1.164
C2 0.702 0.903 0.111
N3 -0.173 -0.204 -0.048
C4 -0.220 -1.154 0.905
N5 -0.203 -1.928 1.766
C6 -0.969 -0.290 -1.188
O7 -0.962 0.527 -2.065
O8 -1.719 -1.394 -1.151
H9 1.524 0.356 1.979
H10 2.129 1.934 1.208
H11 0.640 1.585 -0.722
H12 -2.242 -1.396 -1.961

521.2 kJ/mol higher:
Positions:
C1 1.364 1.217 1.285
C2 0.782 0.794 0.059
N3 -0.408 -0.339 -0.146
C4 -0.303 -1.320 0.958
N5 -0.157 -2.023 1.687
C6 -1.206 -0.302 -1.176
O7 -1.048 0.396 -2.269
O8 -1.749 -1.385 -1.202
H9 1.508 0.474 1.890
H10 2.052 2.098 1.171
H11 0.616 1.371 -0.687
H12 -2.384 -1.269 -1.951

N/C=C(\c1cccs1)C1CC1

Relaxed:
Positions:
N1 -0.105 2.359 1.365
C2 -0.916 1.411 0.755
C3 -0.537 0.216 0.260
C4 0.837 -0.273 0.348
C5 2.030 0.414 0.406
C6 3.165 -0.436 0.479
C7 2.830 -1.760 0.474
S8 1.136 -1.977 0.374
C9 -1.550 -0.695 -0.346
C10 -2.650 -0.156 -1.215
C11 -1.530 -0.950 -1.828
H12 -0.601 2.979 1.982
H13 0.726 1.984 1.799
H14 -1.951 1.707 0.649
H15 2.095 1.488 0.332
H16 4.183 -0.081 0.519
H17 3.485 -2.613 0.513
H18 -1.819 -1.552 0.260
H19 -3.623 -0.619 -1.142
H20 -2.665 0.906 -1.405
H21 -0.795 -0.405 -2.401
H22 -1.740 -1.949 -2.177

25.4 kJ/mol higher:
Positions:
N1 -0.105 2.359 1.365
C2 -0.916 1.411 0.755
C3 -0.537 0.216 0.260
C4 0.837 -0.273 0.348
C5 2.030 0.414 0.406
C6 3.165 -0.436 0.479
C7 2.830 -1.760 0.474
S8 1.136 -1.977 0.374
C9 -1.550 -0.695 -0.346
C10 -2.650 -0.156 -1.215
C11 -1.546 -1.029 -1.856
H12 -0.601 2.979 1.982
H13 0.726 1.984 1.799
H14 -1.951 1.707 0.649
H15 2.095 1.488 0.332
H16 4.183 -0.081 0.519
H17 3.485 -2.613 0.513
H18 -1.819 -1.552 0.260
H19 -3.623 -0.619 -1.142
H20 -2.665 0.906 -1.405
H21 -0.795 -0.405 -2.401
H22 -1.740 -1.949 -2.177